Deprotonation enthalpies (computed, gas phase, 298.15 K, from a machine-learned potential, ±0.02 eV)

CSCC(C)OC(=O)CCCO

ion formed,atom,deprotonation enthalpy (eV)
CSCC(C)OC(=O)[CH-]CCO,C,15.453
CSCC(C)OC(=O)CCC[O-],O,15.719

O=P(O)(O)OC(CO)CO

ion formed,atom,deprotonation enthalpy (eV)
O=P([O-])(O)OC(CO)CO,O,14.051

C=CC(CN)NC=CP(C)C

ion formed,atom,deprotonation enthalpy (eV)
C=CC(CN)[N-]C=CP(C)C,N,15.432
C=CC(C[NH-])NC=CP(C)C,N,16.381

CN(C)C1CCN(S)C1

ion formed,atom,deprotonation enthalpy (eV)
CN(C)C1CCN([S-])C1,S,15.293